Deprotonation enthalpies (calculated, isolated molecules, 298.15 K, from a machine-learned potential, ±3 kJ/mol)

O=C(Nc1cc(OC(F)(F)F)c(F)cn1)Nc1cccnn1:

ion formed	atom	deprotonation enthalpy (kJ/mol)
O=C([N-]c1cc(OC(F)(F)F)c(F)cn1)Nc1cccnn1	N	1380.8
O=C([N-]c1cccnn1)Nc1cc(OC(F)(F)F)c(F)cn1	N	1387.9

O=C(Nc1cc2c(S)nnnc2cc1F)NC1CC2CCCC21:

ion formed	atom	deprotonation enthalpy (kJ/mol)
O=C(Nc1cc2c([S-])nnnc2cc1F)NC1CC2CCCC21	S	1325.3
O=C([N-]c1cc2c(S)nnnc2cc1F)NC1CC2CCCC21	N	1369.6
O=C([N-]C1CC2CCCC21)Nc1cc2c(S)nnnc2cc1F	N	1397.3

O=C(Nc1cc2ccccc2cn1)c1ccccc1:

ion formed	atom	deprotonation enthalpy (kJ/mol)
O=C([N-]c1cc2ccccc2cn1)c1ccccc1	N	1435.2

O=C(Nc1cc2ncccc2[nH]1)c1ccc(O)cc1:

ion formed	atom	deprotonation enthalpy (kJ/mol)
O=C(Nc1cc2ncccc2[nH]1)c1ccc([O-])cc1	O	1369.9
O=C([N-]c1cc2ncccc2[nH]1)c1ccc(O)cc1	N	1376.7
O=C(Nc1cc2ncccc2[n-]1)c1ccc(O)cc1	N	1416.8

O=C(Nc1cc[nH]c1)C1CCNCN1:

ion formed	atom	deprotonation enthalpy (kJ/mol)
O=C([N-]c1cc[nH]c1)C1CCNCN1	N	1461.3
O=C(Nc1cc[n-]c1)C1CCNCN1	N	1473.8
O=C(Nc1cc[nH]c1)C1CCNC[N-]1	N	1535.0
O=C(Nc1cc[nH]c1)[C-]1CCNCN1	C	1545.6
O=C(Nc1cc[nH]c1)C1CC[N-]CN1	N	1576.4

O=C(Nc1cc[nH]c1NO)c1[nH]cnc1B(O)O:

ion formed	atom	deprotonation enthalpy (kJ/mol)
O=C([N-]c1cc[nH]c1NO)c1[nH]cnc1B(O)O	N	1352.6
O=C(Nc1cc[nH]c1NO)c1[nH]cnc1B([O-])O	O	1360.7
O=C(Nc1cc[nH]c1NO)c1[n-]cnc1B(O)O	N	1388.2
O=C(Nc1cc[n-]c1NO)c1[nH]cnc1B(O)O	N	1415.7
O=C(Nc1cc[nH]c1[N-]O)c1[nH]cnc1B(O)O	N	1439.7
O=C(Nc1cc[nH]c1N[O-])c1[nH]cnc1B(O)O	O	1484.0